Relaxed molecules, calculated positions (Å). Atoms in no particular order

atom x y z
O1 0.541 0.150 -2.906
H2 -1.350 -0.850 0.300
H3 -1.538 -2.339 2.157
C4 -0.484 -2.158 2.379
C5 -0.288 -0.812 0.520
H6 -0.043 -3.054 2.801
H7 -0.394 -1.334 3.085
O8 0.161 0.488 0.916
C9 0.604 -0.042 -0.330
S10 -0.071 0.762 -1.766
H11 0.136 2.966 -2.432
H12 0.174 2.809 -0.650
C13 0.537 2.406 -1.591
O14 0.236 -1.872 1.183
H15 1.652 -0.306 -0.410
H16 1.623 2.389 -1.630
O17 -1.496 0.795 -1.627

Bonds of each atom but hydrogen, with their lengths:
O1: S10 1.431
C4: H3 1.092, H6 1.084, H7 1.089, O14 1.425
C5: H2 1.085, O8 1.431, C9 1.453, O14 1.356
O8: C5 1.431, C9 1.425
C9: C5 1.453, O8 1.425, S10 1.779, H15 1.084
S10: O1 1.431, C9 1.779, C13 1.762, O17 1.432
C13: S10 1.762, H11 1.087, H12 1.086, H16 1.087
O14: C4 1.425, C5 1.356
O17: S10 1.432

Double bonds: O1=S10, S10=O17

SMILES: CO[C@H]1O[C@@H]1S(C)(=O)=O

Atoms in the order of the SMILES: C4, O14, C5, O8, C9, S10, C13, O1, O17

atom x y z
C1 -0.795 1.129 0.244
H2 -1.463 -3.321 -1.799
H3 0.994 -1.778 -0.377
H4 -0.007 -3.613 -0.803
N5 -1.025 -1.794 -0.471
C6 0.268 0.230 0.066
H7 -1.804 0.774 0.124
H8 2.848 2.386 0.678
H9 -1.641 -3.729 -0.084
C10 1.582 0.698 0.224
F11 1.009 4.155 1.039
H12 -1.346 3.161 0.714
C13 1.842 2.017 0.552
O14 -2.184 -1.271 -0.401
C15 0.111 -1.168 -0.272
C16 0.767 2.874 0.720
C17 -0.541 2.456 0.573
C18 -1.019 -3.220 -0.814
H19 2.409 0.014 0.090

Bonds of each atom but hydrogen, with their lengths:
C1: C6 1.404, H7 1.076, C17 1.391
N5: O14 1.273, C15 1.312, C18 1.467
C6: C1 1.404, C10 1.404, C15 1.447
C10: C6 1.404, C13 1.384, H19 1.082
F11: C16 1.342
C13: H8 1.079, C10 1.384, C16 1.385
O14: N5 1.273
C15: H3 1.078, N5 1.312, C6 1.447
C16: F11 1.342, C13 1.385, C17 1.381
C17: C1 1.391, H12 1.079, C16 1.381
C18: H2 1.085, H4 1.086, N5 1.467, H9 1.086

Double bond: N5=C15
Aromatic bonds: C1:C6, C1:C17, C6:C10, C10:C13, C13:C16, C16:C17

N5=C15 Z: O14 and C6 on the same side

SMILES: C/[N+]([O-])=C/c1ccc(F)cc1

Atoms in the order of the SMILES: C18, N5, O14, C15, C6, C1, C17, C16, F11, C13, C10

atom x y z
C1 0.673 1.705 -0.491
P2 -0.230 -0.597 0.744
H3 1.351 -1.311 3.068
H4 0.702 1.282 -3.289
C5 1.680 -1.690 2.103
H6 -2.176 0.843 3.253
H7 0.264 -0.218 -4.094
C8 -0.192 0.463 -0.704
C9 0.040 0.419 -3.239
H10 -2.665 0.866 1.548
O11 1.306 -0.777 1.063
O12 -1.015 -1.825 0.604
C13 0.211 -0.353 -1.938
H14 -2.473 -0.689 2.386
H15 0.393 2.231 0.420
H16 1.242 -2.668 1.917
C17 -2.095 0.326 2.303
H18 -0.985 0.774 -3.348
H19 -0.391 -1.261 -1.968
H20 1.723 1.425 -0.411
H21 1.252 -0.667 -1.826
H22 -1.238 0.770 -0.827
H23 2.763 -1.754 2.083
H24 0.563 2.394 -1.326
O25 -0.704 0.313 1.964

Bonds of each atom but hydrogen, with their lengths:
C1: C8 1.528, H15 1.089, H20 1.090, H24 1.088
P2: C8 1.795, O11 1.579, O12 1.464, O25 1.594
C5: H3 1.088, O11 1.434, H16 1.088, H23 1.085
C8: C1 1.528, P2 1.795, C13 1.533, H22 1.097
C9: H4 1.089, H7 1.089, C13 1.522, H18 1.090
O11: P2 1.579, C5 1.434
O12: P2 1.464
C13: C8 1.533, C9 1.522, H19 1.090, H21 1.093
C17: H6 1.085, H10 1.089, H14 1.086, O25 1.432
O25: P2 1.594, C17 1.432

Double bond: P2=O12

C8 [C@H]: H22, C1, P2 anticlockwise seen from C13

SMILES: CC[C@H](C)P(=O)(OC)OC

Atoms in the order of the SMILES: C9, C13, C8, C1, P2, O12, O25, C17, O11, C5

atom x y z
H1 -0.939 -0.186 -1.099
C2 -0.193 -0.338 -0.316
H3 -2.337 -1.496 2.142
H4 0.629 1.323 -2.444
F5 -2.961 -1.010 0.304
H6 2.497 2.258 -0.812
C7 1.445 1.006 -1.787
O8 0.067 -0.687 2.077
H9 -1.310 0.619 1.252
C10 -1.949 -1.383 1.132
H11 0.278 -1.305 -0.506
C12 -0.844 -0.352 1.058
C13 0.862 0.727 -0.423
F14 -1.510 -2.591 0.704
O15 1.263 1.355 0.539
O16 2.449 1.974 -1.734
H17 1.833 0.065 -2.189
H18 0.718 0.022 2.098

Bonds of each atom but hydrogen, with their lengths:
C2: H1 1.092, H11 1.092, C12 1.520, C13 1.503
F5: C10 1.360
C7: H4 1.095, C13 1.509, O16 1.396, H17 1.094
O8: C12 1.407, H18 0.963
C10: H3 1.088, F5 1.360, C12 1.513, F14 1.355
C12: C2 1.520, O8 1.407, H9 1.094, C10 1.513
C13: C2 1.503, C7 1.509, O15 1.217
F14: C10 1.355
O15: C13 1.217
O16: H6 0.966, C7 1.396

Double bond: C13=O15

C12 [C@H]: H9, O8, C10 anticlockwise seen from C2

SMILES: O=C(CO)C[C@H](O)C(F)F

Atoms in the order of the SMILES: O15, C13, C7, O16, C2, C12, O8, C10, F5, F14